Rocket cut from calcium oxide, Ca20O20, calculated:

Root-mean-square spreads of the atoms along three axes (Å): as cut 5.6 × 2.3 × 1.9, relaxed 5.9 × 1.4 × 1.3

Energy released: 26.4 eV, ±2%


Rocket cut from silicon carbide, C18H42Si18, heated, 1.5 ps at each temperature:

| temperature (K) | bonds left from before heating | pieces | outcome |
| --- | --- | --- | --- |
| 300 | 100% | 1 | holds its shape |
| 700 | 100% | 1 | holds its shape |
| 1100 | 100% | 1 | holds its shape |
| 1600 | 100% | 1 | holds its shape |
| 2200 | 100% | 1 | holds its shape |


Table cut from silver chloride, Ag16Cl16:

Root-mean-square spreads of the atoms along three axes (Å): as cut 3.8 × 3.7 × 2.2, relaxed 2.9 × 2.3 × 2.0

Energy released: 14.0 eV, ±2%